Conformers (calculated, isolated molecules, atoms numbered as in the SMILES, hydrogens last, from a machine-learned potential, ±0.004 eV)

**C=CC/C=C/O[C@@H](C=C)OC**

conformer	shape	energy above the lowest (eV)
1	C1-C2-C3-C4 -9°; C2-C3-C4-C5 114°; C4-C5-O6-C7 173°; C5-O6-C7-C8 -61°; O6-C7-C8-C9 133°	0.000
2	C1-C2-C3-C4 119°; C2-C3-C4-C5 118°; C4-C5-O6-C7 165°; C5-O6-C7-C8 172°; O6-C7-C8-C9 -7°	0.014
3	C1-C2-C3-C4 -122°; C2-C3-C4-C5 116°; C4-C5-O6-C7 10°; C5-O6-C7-C8 166°; O6-C7-C8-C9 -7°	0.028
4	C1-C2-C3-C4 -117°; C2-C3-C4-C5 14°; C4-C5-O6-C7 163°; C5-O6-C7-C8 171°; O6-C7-C8-C9 -7°	0.031

**C=CC/C=C\O[C@@H](C=C)OC**

conformer	shape	energy above the lowest (eV)
1	C1-C2-C3-C4 -8°; C2-C3-C4-C5 108°; C4-C5-O6-C7 -170°; C5-O6-C7-C8 -68°; O6-C7-C8-C9 -18°	0.000
2	C1-C2-C3-C4 118°; C2-C3-C4-C5 111°; C4-C5-O6-C7 177°; C5-O6-C7-C8 -67°; O6-C7-C8-C9 -16°	0.006
3	C1-C2-C3-C4 -8°; C2-C3-C4-C5 108°; C4-C5-O6-C7 173°; C5-O6-C7-C8 171°; O6-C7-C8-C9 -7°	0.012
4	C1-C2-C3-C4 117°; C2-C3-C4-C5 111°; C4-C5-O6-C7 163°; C5-O6-C7-C8 170°; O6-C7-C8-C9 149°	0.036
5	C1-C2-C3-C4 118°; C2-C3-C4-C5 111°; C4-C5-O6-C7 174°; C5-O6-C7-C8 78°; O6-C7-C8-C9 -116°	0.063

**BrCSCC1CC1**

conformer	shape	energy above the lowest (eV)
1	Br1-C2-S3-C4 -67°; C2-S3-C4-C5 -63°; S3-C4-C5-C6 162°	0.000
2	Br1-C2-S3-C4 -63°; C2-S3-C4-C5 -54°; S3-C4-C5-C6 -73°	0.045
3	Br1-C2-S3-C4 69°; C2-S3-C4-C5 178°; S3-C4-C5-C6 150°	0.050
4	Br1-C2-S3-C4 69°; C2-S3-C4-C5 -180°; S3-C4-C5-C6 -80°	0.058
5	Br1-C2-S3-C4 -90°; C2-S3-C4-C5 65°; S3-C4-C5-C6 -96°	0.097

**CC(=O)CCN(C)C(=O)CCl**

conformer	shape	energy above the lowest (eV)
1	C1-C2-C4-C5 165°; C2-C4-C5-N6 -68°; C4-C5-N6-C7 113°; C5-N6-C8-O9 2°; N6-C8-C10-Cl11 -73°	0.000
2	C1-C2-C4-C5 167°; C2-C4-C5-N6 -67°; C4-C5-N6-C7 116°; C5-N6-C8-O9 6°; N6-C8-C10-Cl11 72°	0.006
3	C1-C2-C4-C5 90°; C2-C4-C5-N6 52°; C4-C5-N6-C7 69°; C5-N6-C8-O9 -6°; N6-C8-C10-Cl11 71°	0.016
4	C1-C2-C4-C5 172°; C2-C4-C5-N6 -68°; C4-C5-N6-C7 107°; C5-N6-C8-O9 2°; N6-C8-C10-Cl11 79°	0.028